A distorted molecule: calculated positions (Å), displacements from the relaxed shape (Å), forces (eV/Å, ±0.009) and work on the way back, half of force times distance (eV); atoms in the order of the SMILES, hydrogens last

**C/N=C(\CC#N)CC=O**

{"atoms": ["C", "N", "C", "C", "C", "N", "C", "C", "O", "H", "H", "H", "H", "H", "H", "H", "H"],
 "positions": [[2.007, 1.512, 0.268], [1.102, 0.919, -0.701], [0.267, 0.062, -0.289], [0.136, -0.495, 1.11], [-0.489, -1.777, 1.203], [-0.958, -2.806, 1.366], [-0.717, -0.409, -1.336], [-2.251, -0.13, -0.908], [-2.427, 0.457, 0.065], [2.644, 2.27, -0.304], [2.699, 0.68, 0.661], [1.508, 1.924, 1.137], [-0.393, 0.277, 1.662], [1.141, -0.454, 1.531], [-0.684, -1.559, -1.407], [-0.581, -0.007, -2.316], [-3.028, -0.513, -1.587]],
 "displacements": [[-0.016, 0.024, 0.055], [0.042, -0.022, 0.029], [0.029, 0.001, 0.039], [-0.049, -0.046, 0.004], [-0.025, -0.026, -0.023], [0.016, -0.018, 0.087], [0.062, 0.055, -0.038], [-0.059, -0.003, -0.014], [0.05, -0.066, -0.017], [0.03, 0.024, -0.013], [-0.005, -0.038, 0.078], [-0.022, -0.027, 0.066], [-0.019, 0.007, -0.046], [-0.048, 0.071, 0.01], [0.031, -0.008, -0.004], [0.006, 0.02, -0.036], [-0.049, 0.002, -0.025]],
 "forces": [[2.241, -0.866, -0.74], [0.048, 0.638, 0.59], [-1.108, -0.39, -1.683], [1.035, 1.797, -0.341], [0.52, 0.865, 0.327], [-0.735, -1.488, 0.027], [-2.123, -2.583, 0.94], [3.736, -2.278, -4.005], [-1.878, 2.588, 4.3], [-0.901, -0.931, 1.221], [-0.655, 1.286, -0.486], [-0.128, 0.39, -0.01], [-0.486, -0.203, 0.254], [-0.018, -0.644, 0.195], [0.075, 1.478, -0.097], [0.495, 0.364, -0.486], [-0.12, -0.023, -0.004]],
 "work": [[0.049], [-0.003], [0.049], [0.067], [0.022], [-0.009], [0.155], [0.079], [0.169], [0.033], [0.042], [0.004], [0.002], [0.021], [0.005], [-0.014], [-0.003]]}

Sum of the work: 0.667 eV. Energy above the relaxed shape: 0.693 eV